Bond dissociation enthalpy by substituent, computed (isolated molecules, 298.15 K, machine-learned potential, ±0.6 kcal/mol)

substituent: molecule | product | bond dissociation enthalpy (kcal/mol)
acetoxy: CC(=O)OCNCc1ccccc1 | [CH2]OC(C)=O + [NH]Cc1ccccc1 | 89.6
ethynyl: C#CCNCc1ccccc1 | C#C[CH2] + [NH]Cc1ccccc1 | 71.9
cyano: N#CCNCc1ccccc1 | [CH2]C#N + [NH]Cc1ccccc1 | 76.3
chloro: ClCNCc1ccccc1 | [CH2]Cl + [NH]Cc1ccccc1 | 87.3
tert-butyl: CC(C)(C)CNCc1ccccc1 | [CH2]C(C)(C)C + [NH]Cc1ccccc1 | 84.2